Proton affinities (computed, isolated molecules, 298.15 K, ±0.5 kcal/mol)

N#Cc1c[nH]c(O)n1:

| ion formed | atom | proton affinity (kcal/mol) |
| --- | --- | --- |
| N#Cc1c[nH]c(O)[nH+]1 | N | 206.7 |
| [NH+]#Cc1c[nH]c(O)n1 | N | 196.6 |
| N#Cc1c[nH]c([OH2+])n1 | O | 152.3 |

CCC1(C#N)CCNC1:

| ion formed | atom | proton affinity (kcal/mol) |
| --- | --- | --- |
| CCC1(C#N)CC[NH2+]C1 | N | 220.3 |
| CCC1(C#[NH+])CCNC1 | N | 198.8 |

COCC(C)(C)SC:

| ion formed | atom | proton affinity (kcal/mol) |
| --- | --- | --- |
| COCC(C)(C)[SH+]C | S | 211.4 |
| C[OH+]CC(C)(C)SC | O | 206.2 |

FC(F)c1cnsc1:

| ion formed | atom | proton affinity (kcal/mol) |
| --- | --- | --- |
| FC(F)c1c[nH+]sc1 | N | 204.0 |

COOCCCN:

| ion formed | atom | proton affinity (kcal/mol) |
| --- | --- | --- |
| COOCCC[NH3+] | N | 230.6 |

C=C(OC)C1CO1:

| ion formed | atom | proton affinity (kcal/mol) |
| --- | --- | --- |
| C=C(OC)C1C[OH+]1 | O | 197.8 |
| C=C([OH+]C)C1CO1 | O | 191.6 |